# Bonds broken and formed, computed (gas phase, 298.15 K, bond dissociation enthalpies in kJ/mol, ±2 kJ/mol)

CC(=O)CCCCO + ClCl → OCCCCCl + CC(=O)Cl
Broken: C-C in CC(=O)CCCCO 360.5, Cl-Cl in ClCl 242.0
Formed: C-Cl in OCCCCCl 358.2, C-Cl in CC(=O)Cl 352.4
ΔH = 602.5 - 710.6 = -108.1 kJ/mol

CC(=O)CCCCc1ccccc1 + ClCl → Cl + O=C(CCl)CCCCc1ccccc1
Broken: H-C in CC(=O)CCCCc1ccccc1 405.4, Cl-Cl in ClCl 242.0
Formed: H-Cl in Cl 431.1, C-Cl in O=C(CCl)CCCCc1ccccc1 325.2
ΔH = 647.4 - 756.3 = -108.9 kJ/mol

CC(=O)CCCCl + [H][H] → CCC(C)=O + CCl
Broken: C-C in CC(=O)CCCCl 375.2, H-H in [H][H] 435.4
Formed: C-H in CCC(C)=O 425.4, C-H in CCl 414.8
ΔH = 810.6 - 840.2 = -29.6 kJ/mol

CC(=O)CCCN + BrBr → NCBr + CC(=O)CCBr
Broken: C-C in CC(=O)CCCN 349.2, Br-Br in BrBr 192.5
Formed: C-Br in NCBr 285.1, C-Br in CC(=O)CCBr 295.9
ΔH = 541.7 - 581.0 = -39.3 kJ/mol